Calculated electron affinities of radicals (gas phase, 298.15 K, machine-learned potential, ±2 kJ/mol)

radical	anion	electron affinity (kJ/mol)
CP(C)C=NOC(=O)[CH][Si](C)(C)C	CP(C)C=NOC(=O)[CH-][Si](C)(C)C	230.9
CP(C)C=NOC(=O)[CH]c1ccc([N+](=O)[O-])cc1	CP(C)C=NOC(=O)[CH-]c1ccc([N+](=O)[O-])cc1	286.3
[CH2]S(=O)(=O)C=NOC(=O)Cc1ccc(Cl)cc1	[CH2-]S(=O)(=O)C=NOC(=O)Cc1ccc(Cl)cc1	299.9
CS(=O)(=O)C=NOC(=O)[CH]c1ccc(Cl)cc1	CS(=O)(=O)C=NOC(=O)[CH-]c1ccc(Cl)cc1	272.6
[CH2]S(=O)(=O)CC(=O)ON=C[SiH3]	[CH2-]S(=O)(=O)CC(=O)ON=C[SiH3]	246.5
CS(=O)(=O)[CH]C(=O)ON=C[SiH3]	CS(=O)(=O)[CH-]C(=O)ON=C[SiH3]	324.7
[CH2]S(=O)(=O)CC(=O)ON=Cc1ccc(C#N)cc1	[CH2-]S(=O)(=O)CC(=O)ON=Cc1ccc(C#N)cc1	273.5
CS(=O)(=O)[CH]C(=O)ON=Cc1ccc(C#N)cc1	CS(=O)(=O)[CH-]C(=O)ON=Cc1ccc(C#N)cc1	345.4
[CH2]S(=O)C=NOC(=O)CS(C)=O	[CH2-]S(=O)C=NOC(=O)CS(C)=O	258.3
CS(=O)[CH]C(=O)ON=CS(C)=O	CS(=O)C=NOC(=O)[CH-]S(C)=O	317.9
[CH2]S(=O)CC(=O)ON=CS(C)=O	[CH2-]S(=O)CC(=O)ON=CS(C)=O	244.4
[CH2]S(=O)C=NOC(=O)C[Si](C)(C)C	[CH2-]S(=O)C=NOC(=O)C[Si](C)(C)C	226.5
CS(=O)C=NOC(=O)[CH][Si](C)(C)C	CS(=O)C=NOC(=O)[CH-][Si](C)(C)C	264.4
CS(=O)[CH]C(=O)ON=CS(C)(=O)=O	CS(=O)[CH-]C(=O)ON=CS(C)(=O)=O	311.0
[CH2]S(=O)(=O)C=NOC(=O)CS(C)=O	[CH2-]S(=O)(=O)C=NOC(=O)CS(C)=O	293.9
[CH2]S(=O)CC(=O)ON=Cc1ccc(N)cc1	[CH2-]S(=O)CC(=O)ON=Cc1ccc(N)cc1	202.6
CS(=O)[CH]C(=O)ON=Cc1ccc(N)cc1	CS(=O)[CH-]C(=O)ON=Cc1ccc(N)cc1	259.9
CS(=O)CC(=O)ON=Cc1ccc([NH])cc1	CS(=O)CC(=O)ON=Cc1ccc([NH-])cc1	258.4
CSC=NOC(=O)[CH]Cc1ccccc1	CSC=NOC(=O)[CH-]Cc1ccccc1	198.9
[CH2]C(=O)ON=CSC	[CH2-]C(=O)ON=CSC	191.7
C[Si](C)(C)C=NOC(=O)[CH]c1ccccc1	C[Si](C)(C)C=NOC(=O)[CH-]c1ccccc1	211.4